# Reaction energies, computed (isolated molecules, 298.15 K, from a machine-learned potential, ±3 kJ/mol)

reaction: heat of reaction (kJ/mol)
CCNC(=O)OCSC + hydrogen peroxide, OO = CCNC(=O)OCS(C)=O + water, O: -206.1